Calculated positions (Å), displacements from the relaxed shape (Å), forces (meV/Å, ±9) and work on the way back, half of force times distance (meV), distorted molecules. Atoms in the order of the SMILES, hydrogens last

## C=C/C=C\O[Si](C)(C)C

{"atoms": ["C", "C", "C", "C", "O", "Si", "C", "C", "C", "H", "H", "H", "H", "H", "H", "H", "H", "H", "H", "H", "H", "H", "H"],
 "positions": [[1.019, 3.318, 2.768], [0.647, 2.359, 1.91], [1.412, 1.15, 1.675], [1.046, 0.185, 0.822], [-0.094, 0.252, 0.09], [-0.586, -0.927, -0.976], [-0.733, -2.539, -0.137], [-2.188, -0.301, -1.659], [0.701, -1.121, -2.306], [1.934, 3.236, 3.339], [0.419, 4.204, 2.913], [-0.273, 2.466, 1.349], [2.337, 1.008, 2.216], [1.658, -0.702, 0.687], [-1.548, -2.426, 0.735], [-1.144, -3.318, -0.733], [0.126, -2.863, 0.397], [-2.608, -1.007, -2.377], [-2.919, -0.155, -0.864], [-2.048, 0.653, -2.168], [1.664, -1.42, -1.889], [0.847, -0.184, -2.845], [0.403, -1.883, -3.026]],
 "displacements": [[0.0, 0.0, 0.0], [0.0, 0.0, 0.0], [0.0, 0.0, 0.0], [0.0, 0.0, 0.0], [0.0, 0.0, 0.0], [0.0, 0.0, 0.0], [0.074, -0.01, -0.079], [0.0, 0.0, 0.0], [0.0, 0.0, 0.0], [0.0, 0.0, 0.0], [0.0, 0.0, 0.0], [0.0, 0.0, 0.0], [0.0, 0.0, 0.0], [0.0, 0.0, 0.0], [0.0, 0.0, 0.0], [0.0, 0.0, 0.0], [0.0, 0.0, 0.0], [0.0, 0.0, 0.0], [0.0, 0.0, 0.0], [0.0, 0.0, 0.0], [0.0, 0.0, 0.0], [0.0, 0.0, 0.0], [0.0, 0.0, 0.0]],
 "forces": [[-5.0, 0.0, -23.0], [-19.0, 6.0, 8.0], [28.0, 38.0, 36.0], [11.0, -69.0, -20.0], [-60.0, -72.0, 28.0], [349.0, 431.0, -547.0], [-2776.0, 657.0, 2832.0], [-28.0, -73.0, 48.0], [14.0, 224.0, -82.0], [6.0, -7.0, 6.0], [-1.0, 0.0, 3.0], [7.0, 3.0, 3.0], [-7.0, -1.0, -8.0], [-8.0, 22.0, 0.0], [1575.0, -85.0, -1731.0], [-40.0, -685.0, -700.0], [929.0, -357.0, 154.0], [4.0, 4.0, 6.0], [-22.0, 6.0, 7.0], [26.0, -1.0, 10.0], [-7.0, -5.0, 13.0], [41.0, -21.0, -39.0], [-17.0, -14.0, -3.0]],
 "work": [[0.0], [0.0], [0.0], [0.0], [0.0], [0.0], [218.0], [0.0], [0.0], [0.0], [0.0], [0.0], [0.0], [0.0], [0.0], [0.0], [0.0], [0.0], [0.0], [0.0], [0.0], [0.0], [0.0]]}

Sum of the work: 218 meV. Energy above the relaxed shape: 240 meV

## C[S@@](=O)[C@H](O)/C=C/S

{"atoms": ["C", "S", "O", "C", "O", "C", "C", "S", "H", "H", "H", "H", "H", "H", "H", "H"],
 "positions": [[1.062, -1.642, -1.914], [1.108, -0.061, -1.069], [0.359, 0.892, -1.942], [-0.193, -0.473, 0.207], [-1.401, -0.42, -0.471], [-0.334, 0.518, 1.158], [-1.002, 1.406, 1.606], [-0.973, 2.616, 2.863], [1.599, -1.512, -2.851], [1.559, -2.389, -1.297], [0.024, -1.908, -2.102], [-0.002, -1.496, 0.539], [-1.276, 0.262, -1.161], [0.858, 0.457, 1.906], [-1.914, 1.424, 1.025], [0.249, 2.339, 3.329]],
 "displacements": [[0.0, 0.0, 0.0], [0.0, 0.0, 0.0], [0.0, 0.0, 0.0], [0.0, 0.0, 0.0], [0.0, 0.0, 0.0], [-0.275, 0.014, -0.172], [0.0, 0.0, 0.0], [0.0, 0.0, 0.0], [0.0, 0.0, 0.0], [0.0, 0.0, 0.0], [0.0, 0.0, 0.0], [0.0, 0.0, 0.0], [0.0, 0.0, 0.0], [0.0, 0.0, 0.0], [0.0, 0.0, 0.0], [0.0, 0.0, 0.0]],
 "forces": [[-93.0, -53.0, 113.0], [204.0, 309.0, 16.0], [15.0, -70.0, 55.0], [-1480.0, -1503.0, -2595.0], [-968.0, -912.0, -1600.0], [13138.0, -5169.0, 3771.0], [-7488.0, 6756.0, 1806.0], [231.0, -368.0, -231.0], [0.0, 37.0, 35.0], [-1.0, 2.0, -6.0], [-7.0, -2.0, -13.0], [52.0, 206.0, 311.0], [-44.0, -60.0, -85.0], [-2726.0, 63.0, -1814.0], [-923.0, 835.0, 245.0], [90.0, -71.0, -7.0]],
 "work": [[0.0], [0.0], [0.0], [0.0], [0.0], [2167.0], [0.0], [0.0], [0.0], [0.0], [0.0], [0.0], [0.0], [0.0], [0.0], [0.0]]}

Sum of the work: 2167 meV. Energy above the relaxed shape: 2602 meV